## Conformers, computed (gas phase, atoms numbered as in the SMILES, hydrogens last, from a machine-learned potential, ±0.4 kJ/mol)

### C[C@@H]1Cc2ccncc2CC[C@@H](C#N)C1

conformer: shape | energy above the lowest (kJ/mol)
1: differs in other angles | 0.0
2: differs in other angles | 4.8
3: differs in other angles | 18.6
4: differs in other angles | 26.8
5: differs in other angles | 28.3

### C[C@@H]1Cc2ccncc2CC[C@H](C#N)C1

1: differs in other angles | 0.0
2: differs in other angles | 1.2
3: differs in other angles | 22.8
4: differs in other angles | 25.3